**Geometry, calculated (gas phase, Å, at the energy minimum)**

**CN1CCC[C@@H]2SCC[C@H](S(=O)(=O)c3ccn[nH]3)[C@@H]21, C12H19N3O2S2**

Rotational constants (GHz): 0.511, 0.286, 0.223

38
C12H19N3O2S2
C -1.04 -2.02 0.38
N -0.74 -0.87 -0.47
C -0.71 -1.25 -1.89
C 0.55 -2.00 -2.29
C 1.76 -1.10 -2.03
C 1.80 -0.60 -0.59
S 2.43 -1.91 0.50
C 2.41 -0.95 2.02
C 1.03 -0.40 2.36
C 0.53 0.53 1.25
S -0.96 1.35 1.87
O -1.92 0.35 2.23
O -0.53 2.31 2.83
C -1.58 2.23 0.50
C -1.60 3.59 0.25
C -2.25 3.68 -0.99
N -2.58 2.48 -1.47
N -2.18 1.62 -0.54
C 0.42 -0.04 -0.17
H -0.24 -2.77 0.42
H -1.94 -2.50 -0.01
H -1.27 -1.68 1.39
H -0.79 -0.34 -2.49
H -1.60 -1.85 -2.09
H 0.64 -2.92 -1.72
H 0.50 -2.27 -3.34
H 2.70 -1.61 -2.27
H 1.70 -0.23 -2.69
H 2.52 0.22 -0.52
H 3.14 -0.14 1.93
H 2.76 -1.62 2.81
H 1.09 0.18 3.29
H 0.34 -1.22 2.53
H 1.23 1.37 1.18
H -1.23 4.37 0.89
H -2.49 4.56 -1.56
H -2.18 0.61 -0.67
H 0.29 0.84 -0.82

**CN1CCC[C@@H]2SCC[C@H](S(=O)(=O)c3ccn[nH]3)[C@H]21, C12H19N3O2S2**

Rotational constants (GHz): 0.438, 0.294, 0.251

38
C12H19N3O2S2
C 1.90 -0.23 1.70
N 1.32 -0.39 0.37
C 1.78 -1.63 -0.27
C 1.22 -2.89 0.38
C -0.30 -2.82 0.38
C -0.82 -1.51 0.99
S -2.61 -1.53 0.78
C -2.96 0.12 1.42
C -2.19 1.19 0.67
C -0.68 1.03 0.84
S 0.13 2.48 0.11
O 1.43 2.61 0.69
O -0.79 3.57 0.16
C 0.33 2.07 -1.57
C -0.40 2.44 -2.69
C 0.25 1.79 -3.74
N 1.29 1.07 -3.32
N 1.33 1.27 -2.00
C -0.14 -0.30 0.31
H 1.72 0.77 2.07
H 1.53 -0.96 2.44
H 2.98 -0.36 1.62
H 1.47 -1.59 -1.32
H 2.87 -1.63 -0.25
H 1.55 -3.77 -0.17
H 1.59 -2.98 1.40
H -0.74 -3.66 0.91
H -0.67 -2.87 -0.65
H -0.60 -1.49 2.06
H -2.72 0.15 2.49
H -4.03 0.26 1.32
H -2.45 1.13 -0.39
H -2.48 2.17 1.03
H -0.43 1.15 1.90
H -1.25 3.10 -2.71
H 0.02 1.81 -4.79
H 1.95 0.77 -1.38
H -0.41 -0.36 -0.76